Reaction thermochemistry, calculated (gas phase, 298.15 K, ±0.02 eV)

reaction                                                                        type                                           reaction enthalpy (eV)  ΔG (eV)
C#CC(C=C)S(C)=O + hydrogen ([H][H]) ⇌ C=CC(C=C)S(C)=O                           hydrogenation of the C#C bond to C=C           -1.761                  -1.380
C#CC(C=C)S(C)=O + hydrogen chloride (Cl) ⇌ C#CC(CCCl)S(C)=O                     addition of hydrogen chloride to the C=C bond  -0.657                  -0.199
CSC(C)CCC(=O)O + chlorine (ClCl) ⇌ CSC(C)C(Cl)CC(=O)O + hydrogen chloride (Cl)  chlorination of a saturated carbon             -1.229                  -1.205
CSC(C)CCC(=O)O ⇌ CCC(C)SC + carbon dioxide (O=C=O)                              loss of carbon dioxide                         -0.244                  -0.718
C=CCCCS(C)(=O)=O + hydrogen chloride (Cl) ⇌ CS(=O)(=O)CCCCCCl                   addition of hydrogen chloride to the C=C bond  -0.620                  -0.146
C=CCCCS(C)(=O)=O + 1,3-butadiene (C=CC=C) ⇌ CS(=O)(=O)CCCC1CC=CCC1              Diels-Alder reaction with 1,3-butadiene        -1.699                  -1.069
O=C(OCO)C(O)O + water (O) ⇌ O=C(O)C(O)O + OCO                                   hydrolysis of the C(=O)-O bond                 0.148                   0.094
O=C(OCO)C(O)O + chlorine (ClCl) ⇌ O=C(OCO)C(O)(O)Cl + hydrogen chloride (Cl)    chlorination of a saturated carbon             -1.376                  -1.346
OCC1CN1Cl + methane (C) ⇌ CC1CN1Cl + methanol (CO)                              exchange of groups with methane                0.262                   0.163
OCC1CN1Cl + chlorine (ClCl) ⇌ OCC1C(Cl)N1Cl + hydrogen chloride (Cl)            chlorination of a saturated carbon             -1.161                  -1.159
CC1C=N1 + chlorine (ClCl) ⇌ ClCC1C=N1 + hydrogen chloride (Cl)                  chlorination of a saturated carbon             -1.197                  -1.188
CC1C=N1 + chlorine (ClCl) ⇌ CC1(Cl)C=N1 + hydrogen chloride (Cl)                chlorination of a saturated carbon             -1.394                  -1.365